Isomers of C11H15N3O, calculated (gas phase, 298.15 K, ±0.03 eV)

isomer: relative enthalpy (eV)
O=C(NC1CCCCC1)c1ncccn1: 0.000
O=C(Nc1ccccc1)N[C@@H]1CCNC1: 0.072
O=C(Nc1cccnc1)[C@@H]1CCCCN1: 0.175
c1cc(O[C@@H]2C[C@@H]3NCC[C@@H]3N2)ccn1: 1.114
CN(C)C[C@@](O)(C#N)c1ccc(N)cc1: 1.184